Bond strengths (computed, isolated molecules, 298.15 K, some bonds left out, machine-learned potential, ±1.8 kJ/mol)

OCc1cccnc1S

| bond | radicals formed | bond dissociation enthalpy (kJ/mol) |
| --- | --- | --- |
| C-O | [OH] + [CH2]c1cccnc1S | 340 |
| C-C | [CH2]O + Sc1[c]cccn1 | 420 |
| C-S | OCc1[c]nccc1 + [SH] | 356 |
| O-H | [O]Cc1cccnc1S + [H] | 439 |
| C-H | O[CH]c1cccnc1S + [H] | 346 |
| C-H | OCc1[c]ccnc1S + [H] | 471 |
| C-H | OCc1c[c]cnc1S + [H] | 476 |
| C-H | OCc1cc[c]nc1S + [H] | 453 |
| S-H | OCc1cccnc1[S] + [H] | 358 |

Fc1ncccn1

| bond | radicals formed | bond dissociation enthalpy (kJ/mol) |
| --- | --- | --- |
| C-F | [F] + [c]1ncccn1 | 542 |
| C-H | Fc1n[c]ccn1 + [H] | 452 |
| C-H | Fc1nc[c]cn1 + [H] | 486 |

CS(=O)C=NO

| bond | radicals formed | bond dissociation enthalpy (kJ/mol) |
| --- | --- | --- |
| C-S | [CH3] + O=[S]C=NO | 213 |
| C-S | C[S]=O + [CH]=NO | 231 |
| C-H | [CH2]S(=O)C=NO + [H] | 425 |
| C-H | CS(=O)[C]=NO + [H] | 431 |
| O-H | CS(=O)C=N[O] + [H] | 347 |

C#Cc1cscn1

| bond | radicals formed | bond dissociation enthalpy (kJ/mol) |
| --- | --- | --- |
| C-C | [C]#C + [c]1cscn1 | 586 |
| C-H | [C]#Cc1cscn1 + [H] | 548 |
| C-H | C#Cc1[c]scn1 + [H] | 500 |
| C-H | C#Cc1cs[c]n1 + [H] | 468 |

O=C(F)CO

| bond | radicals formed | bond dissociation enthalpy (kJ/mol) |
| --- | --- | --- |
| C-F | O=[C]CO + [F] | 508 |
| C-C | O=[C]F + [CH2]O | 386 |
| C-O | [CH2]C(=O)F + [OH] | 373 |
| C-H | O=C(F)[CH]O + [H] | 350 |
| O-H | [O]CC(=O)F + [H] | 457 |

CC(Br)CC(F)(F)F

| bond | radicals formed | bond dissociation enthalpy (kJ/mol) |
| --- | --- | --- |
| C-C | [CH3] + FC(F)(F)C[CH]Br | 374 |
| C-Br | C[CH]CC(F)(F)F + [Br] | 288 |
| C-C | C[CH]Br + [CH2]C(F)(F)F | 376 |
| C-C | [CH2]C(C)Br + F[C](F)F | 405 |
| C-F | CC(Br)C[C](F)F + [F] | 530 |
| C-H | [CH2]C(Br)CC(F)(F)F + [H] | 417 |
| C-H | C[C](Br)CC(F)(F)F + [H] | 405 |
| C-H | CC(Br)[CH]C(F)(F)F + [H] | 419 |